Molecules relaxed and distorted: calculated positions (Å); atoms in the order of the SMILES, hydrogens last

C=C(/C=C\OC(F)(F)F)OC(F)(F)F:

0.168 eV higher:
atom x y z
C1 -0.646 0.363 -1.283
C2 0.548 0.031 -0.791
C3 0.906 -0.239 0.597
C4 0.126 -0.226 1.677
O5 -1.218 0.077 1.600
C6 -1.905 -0.026 2.760
F7 -1.427 0.788 3.699
F8 -3.156 0.297 2.513
F9 -1.866 -1.262 3.253
O10 1.711 -0.119 -1.551
C11 1.684 0.026 -2.889
F12 1.308 1.247 -3.268
F13 0.871 -0.845 -3.485
F14 2.911 -0.184 -3.330
H15 -1.476 0.454 -0.605
H16 -0.813 0.546 -2.330
H17 1.942 -0.484 0.772
H18 0.542 -0.468 2.760

Relaxed:
atom x y z
C1 -0.646 0.363 -1.283
C2 0.548 0.031 -0.791
C3 0.906 -0.239 0.597
C4 0.126 -0.226 1.677
O5 -1.218 0.077 1.600
C6 -1.905 -0.026 2.760
F7 -1.427 0.788 3.699
F8 -3.156 0.297 2.513
F9 -1.866 -1.262 3.253
O10 1.711 -0.119 -1.551
C11 1.684 0.026 -2.889
F12 1.308 1.247 -3.268
F13 0.871 -0.845 -3.485
F14 2.911 -0.184 -3.330
H15 -1.476 0.454 -0.605
H16 -0.813 0.546 -2.330
H17 1.942 -0.484 0.772
H18 0.504 -0.447 2.662

Cc1cccc(ON=O)c1:

Relaxed:
atom x y z
C1 -2.143 1.117 -0.643
C2 -0.817 0.680 -0.086
C3 -0.293 1.270 1.062
C4 0.924 0.850 1.587
C5 1.635 -0.178 0.981
C6 1.112 -0.757 -0.165
O7 1.862 -1.748 -0.779
N8 1.029 -2.920 -1.058
O9 1.651 -3.728 -1.616
C10 -0.094 -0.336 -0.708
H11 -2.359 2.149 -0.375
H12 -2.159 1.034 -1.728
H13 -2.949 0.495 -0.251
H14 -0.838 2.070 1.546
H15 1.320 1.321 2.476
H16 2.579 -0.527 1.373
H17 -0.460 -0.793 -1.617

1.252 eV higher:
atom x y z
C1 -2.186 1.084 -0.665
C2 -0.834 0.665 0.035
C3 -0.300 1.284 1.106
C4 0.981 0.874 1.629
C5 1.632 -0.141 1.004
C6 1.123 -0.786 -0.191
O7 1.916 -1.778 -0.773
N8 1.057 -2.859 -1.015
O9 1.603 -3.717 -1.639
C10 -0.096 -0.380 -0.733
H11 -2.324 2.154 -0.344
H12 -2.121 1.005 -1.698
H13 -2.933 0.482 -0.223
H14 -0.868 2.043 1.505
H15 1.278 1.340 2.397
H16 2.597 -0.540 1.343
H17 -0.427 -0.844 -1.595

O=C(O)[C@@H](F)Nc1cccs1:

Relaxed:
atom x y z
O1 -2.012 -1.918 1.994
C2 -2.187 -0.793 1.614
O3 -3.314 -0.097 1.793
C4 -1.132 0.035 0.895
F5 -0.557 0.831 1.910
N6 -0.229 -0.819 0.273
C7 0.772 -0.285 -0.541
C8 1.198 1.009 -0.639
C9 2.183 1.172 -1.656
C10 2.492 0.006 -2.289
S11 1.555 -1.305 -1.694
H12 -3.917 -0.661 2.294
H13 -1.565 0.736 0.185
H14 -0.015 -1.654 0.799
H15 0.849 1.797 0.009
H16 2.658 2.114 -1.885
H17 3.223 -0.163 -3.061

0.307 eV higher:
atom x y z
O1 -2.014 -1.916 1.971
C2 -2.163 -0.824 1.635
O3 -3.324 -0.085 1.783
C4 -1.122 0.037 0.901
F5 -0.567 0.866 1.917
N6 -0.246 -0.819 0.290
C7 0.769 -0.244 -0.581
C8 1.195 1.016 -0.639
C9 2.189 1.188 -1.631
C10 2.481 0.048 -2.260
S11 1.544 -1.286 -1.701
H12 -3.953 -0.640 2.276
H13 -1.579 0.727 0.217
H14 -0.007 -1.620 0.800
H15 0.840 1.794 0.019
H16 2.680 2.132 -1.875
H17 3.212 -0.155 -3.028

C=C(C)C(=O)CC(=O)S:

Relaxed:
atom x y z
C1 0.127 1.063 -1.438
C2 -0.765 0.463 -0.638
C3 -2.186 0.914 -0.502
C4 -0.363 -0.674 0.228
O5 -1.133 -1.124 1.056
C6 1.036 -1.258 0.107
C7 2.060 -0.426 0.863
O8 2.995 0.108 0.326
S9 1.831 -0.270 2.617
H10 -0.162 1.916 -2.036
H11 1.157 0.744 -1.503
H12 -2.871 0.090 -0.693
H13 -2.380 1.255 0.514
H14 -2.396 1.724 -1.196
H15 0.999 -2.254 0.544
H16 1.370 -1.316 -0.925
H17 0.681 -0.955 2.675

10.038 eV higher:
atom x y z
C1 0.349 0.848 -1.468
C2 -0.612 0.452 -0.592
C3 -2.150 0.925 -0.510
C4 -0.526 -0.477 0.212
O5 -0.996 -1.148 1.001
C6 0.912 -1.328 0.137
C7 2.071 -0.386 0.981
O8 3.110 0.305 0.282
S9 1.712 -0.407 2.523
H10 -0.260 1.964 -2.093
H11 1.203 0.838 -1.507
H12 -2.884 0.088 -1.064
H13 -2.412 1.320 0.592
H14 -2.357 1.897 -1.092
H15 1.107 -2.308 0.661
H16 1.470 -1.455 -0.885
H17 0.711 -1.045 2.723

CC(C)COCN(C)C:

5.037 eV higher:
atom x y z
C1 -0.568 -3.531 0.118
C2 0.166 -2.102 0.012
C3 1.218 -1.957 1.221
C4 -0.906 -1.023 -0.105
O5 -0.132 0.282 -0.222
C6 -1.061 1.437 -0.241
N7 -0.259 2.618 -0.391
C8 0.586 2.952 0.595
C9 0.479 2.705 -1.607
H10 -1.324 -3.422 1.013
H11 -1.328 -3.637 -0.741
H12 0.136 -4.204 0.177
H13 0.709 -2.065 -1.002
H14 1.852 -2.871 1.240
H15 1.676 -0.818 1.184
H16 0.506 -2.071 2.202
H17 -1.408 -0.918 0.886
H18 -1.516 -1.203 -0.828
H19 -1.734 1.353 -1.110
H20 -1.669 1.430 0.771
H21 1.021 3.706 0.575
H22 0.055 2.797 1.609
H23 1.486 2.013 0.731
H24 1.230 1.864 -1.856
H25 -0.348 2.475 -2.578
H26 0.764 3.689 -1.842

Relaxed:
atom x y z
C1 -0.594 -3.421 0.159
C2 0.162 -2.101 0.062
C3 1.103 -1.920 1.245
C4 -0.822 -0.952 -0.028
O5 -0.118 0.256 -0.210
C6 -0.992 1.376 -0.277
N7 -0.277 2.589 -0.462
C8 0.599 2.901 0.655
C9 0.434 2.640 -1.729
H10 -1.198 -3.453 1.066
H11 -1.257 -3.567 -0.694
H12 0.101 -4.258 0.193
H13 0.749 -2.097 -0.859
H14 1.834 -2.727 1.286
H15 1.633 -0.973 1.181
H16 0.539 -1.932 2.181
H17 -1.422 -0.904 0.893
H18 -1.515 -1.110 -0.865
H19 -1.688 1.238 -1.113
H20 -1.565 1.438 0.656
H21 0.996 3.907 0.526
H22 0.026 2.875 1.581
H23 1.438 2.202 0.745
H24 1.265 1.928 -1.778
H25 -0.258 2.422 -2.541
H26 0.827 3.645 -1.874

COC[C@@H]1NC(=O)[C@H]1[C@@H]1CO1:

0.357 eV higher:
atom x y z
C1 -1.935 -3.148 0.589
O2 -1.878 -1.764 0.349
C3 -0.564 -1.265 0.327
C4 -0.601 0.213 0.018
N5 -1.074 0.497 -1.315
C6 0.098 1.077 -1.768
O7 0.457 1.520 -2.797
C8 0.770 0.813 -0.350
C9 1.140 2.097 0.370
C10 2.573 2.500 0.481
O11 1.892 1.895 1.521
H12 -1.420 -3.700 -0.171
H13 -1.514 -3.327 1.623
H14 -2.977 -3.412 0.621
H15 -0.009 -1.782 -0.427
H16 -0.061 -1.480 1.282
H17 -1.141 0.732 0.774
H18 -1.910 0.273 -1.814
H19 1.583 0.138 -0.410
H20 0.375 2.807 0.435
H21 2.796 3.531 0.633
H22 3.299 1.903 0.023

Relaxed:
atom x y z
C1 -1.937 -3.138 0.619
O2 -1.877 -1.754 0.349
C3 -0.550 -1.282 0.331
C4 -0.593 0.187 0.013
N5 -1.053 0.500 -1.341
C6 0.120 1.061 -1.760
O7 0.481 1.544 -2.799
C8 0.762 0.831 -0.372
C9 1.148 2.067 0.369
C10 2.541 2.487 0.467
O11 1.886 1.861 1.576
H12 -1.414 -3.711 -0.150
H13 -1.494 -3.367 1.593
H14 -2.985 -3.420 0.626
H15 0.033 -1.812 -0.433
H16 -0.069 -1.437 1.305
H17 -1.142 0.727 0.785
H18 -1.908 0.282 -1.824
H19 1.593 0.126 -0.398
H20 0.379 2.829 0.447
H21 2.774 3.534 0.606
H22 3.305 1.886 -0.010